## Proton affinities of CC(C)COC(=N)CS(C)=O (computed, gas phase, 298.15 K, from a machine-learned potential, ±0.02 eV)

| ion formed | atom | proton affinity (eV) |
| --- | --- | --- |
| CC(C)COC(=[NH2+])CS(C)=O | N | 9.956 |